## Bond dissociation enthalpies, calculated (gas phase, 298.15 K, some bonds left out, machine-learned potential, ±0.6 kcal/mol)

### N#Cc1[nH]nc2nccnc12

| bond | radicals formed | bond dissociation enthalpy (kcal/mol) |
| --- | --- | --- |
| C-C | [C]#N + [c]1[nH]nc2nccnc12 | 136.9 |
| N-H | N#CC1=c2nccnc2=N[N]1 + [H] | 100.4 |
| C-H | N#Cc1[nH]nc2n[c]cnc12 + [H] | 107.1 |
| C-H | N#Cc1[nH]nc2nc[c]nc12 + [H] | 107.9 |

### N#CCCCOC=O

| bond | radicals formed | bond dissociation enthalpy (kcal/mol) |
| --- | --- | --- |
| C-C | [C]#N + [CH2]CCOC=O | 121.1 |
| C-C | [CH2]C#N + [CH2]COC=O | 84.1 |
| C-C | [CH2]CC#N + [CH2]OC=O | 90.9 |
| C-O | [CH2]CCC#N + [O]C=O | 92.1 |
| C-O | N#CCCC[O] + [CH]=O | 99.7 |
| C-H | N#C[CH]CCOC=O + [H] | 93.8 |
| C-H | N#CC[CH]COC=O + [H] | 101.4 |
| C-H | N#CCC[CH]OC=O + [H] | 98.8 |
| C-H | N#CCCCO[C]=O + [H] | 99.3 |

### C=CCNC(C(=O)O)N(C)C

| bond | radicals formed | bond dissociation enthalpy (kcal/mol) |
| --- | --- | --- |
| C-C | [CH]=C + [CH2]NC(C(=O)O)N(C)C | 95.0 |
| C-N | [CH2]C=C + CN(C)C([NH])C(=O)O | 68.7 |
| C-N | C=CC[NH] + CN(C)[CH]C(=O)O | 68.3 |
| C-C | C=CCN[CH]N(C)C + O=[C]O | 85.4 |
| C-O | C=CCNC([C]=O)N(C)C + [OH] | 110.0 |
| C-N | C=CCN[CH]C(=O)O + C[N]C | 61.9 |
| C-N | C=CCNC([N]C)C(=O)O + [CH3] | 79.3 |
| C-H | [CH]=CCNC(C(=O)O)N(C)C + [H] | 111.4 |
| C-H | C=[C]CNC(C(=O)O)N(C)C + [H] | 109.3 |
| C-H | C=C[CH]NC(C(=O)O)N(C)C + [H] | 80.1 |
| N-H | C=CC[N]C(C(=O)O)N(C)C + [H] | 97.0 |
| C-H | C=CCN[C](C(=O)O)N(C)C + [H] | 80.6 |
| C-H | [CH2]N(C)C(NCC=C)C(=O)O + [H] | 95.1 |

### C#Cc1cccc2ccc(OC(C)=O)cc12

| bond | radicals formed | bond dissociation enthalpy (kcal/mol) |
| --- | --- | --- |
| C-C | [C]#C + CC(=O)Oc1ccc2ccc[c]c2c1 | 140.8 |
| C-O | C#Cc1cccc2cc[c]cc12 + CC([O])=O | 100.2 |
| C-O | C#Cc1cccc2ccc([O])cc12 + C[C]=O | 74.0 |
| C-C | C#Cc1cccc2ccc(O[C]=O)cc12 + [CH3] | 93.1 |
| C-H | [C]#Cc1cccc2ccc(OC(C)=O)cc12 + [H] | 128.8 |
| C-H | C#Cc1[c]ccc2ccc(OC(C)=O)cc12 + [H] | 114.0 |
| C-H | C#Cc1c[c]cc2ccc(OC(C)=O)cc12 + [H] | 113.2 |
| C-H | C#Cc1cc[c]c2ccc(OC(C)=O)cc12 + [H] | 113.4 |
| C-H | C#Cc1cccc2[c]cc(OC(C)=O)cc12 + [H] | 113.5 |
| C-H | C#Cc1cccc2c[c]c(OC(C)=O)cc12 + [H] | 114.1 |
| C-H | C#Cc1cccc2ccc(OC([CH2])=O)cc12 + [H] | 98.5 |
| C-H | C#Cc1cccc2ccc(OC(C)=O)[c]c12 + [H] | 116.0 |

### C=CCOC(=O)c1cccc(C(F)(F)F)c1

| bond | radicals formed | bond dissociation enthalpy (kcal/mol) |
| --- | --- | --- |
| C-C | [CH]=C + [CH2]OC(=O)c1cccc(C(F)(F)F)c1 | 99.5 |
| C-O | [CH2]C=C + [O]C(=O)c1cccc(C(F)(F)F)c1 | 75.1 |
| C-O | C=CC[O] + O=[C]c1cccc(C(F)(F)F)c1 | 101.3 |
| C-C | C=CCO[C]=O + FC(F)(F)c1c[c]ccc1 | 107.6 |
| C-C | C=CCOC(=O)c1c[c]ccc1 + F[C](F)F | 110.2 |
| C-F | C=CCOC(=O)c1cccc([C](F)F)c1 + [F] | 119.3 |
| C-H | [CH]=CCOC(=O)c1cccc(C(F)(F)F)c1 + [H] | 111.7 |
| C-H | C=[C]COC(=O)c1cccc(C(F)(F)F)c1 + [H] | 109.8 |
| C-H | C=C[CH]OC(=O)c1cccc(C(F)(F)F)c1 + [H] | 83.4 |
| C-H | C=CCOC(=O)c1[c]ccc(C(F)(F)F)c1 + [H] | 114.3 |
| C-H | C=CCOC(=O)c1c[c]cc(C(F)(F)F)c1 + [H] | 113.6 |
| C-H | C=CCOC(=O)c1cc[c]c(C(F)(F)F)c1 + [H] | 114.3 |
| C-H | C=CCOC(=O)c1[c]c(C(F)(F)F)ccc1 + [H] | 115.1 |

### CS(=O)(=O)c1cccc2cc(S)[nH]c12

| bond | radicals formed | bond dissociation enthalpy (kcal/mol) |
| --- | --- | --- |
| C-S | [CH3] + O=[S](=O)c1cccc2cc(S)[nH]c12 | 72.3 |
| C-S | CS(=O)(=O)c1cccc2c[c][nH]c12 + [SH] | 94.5 |
| C-H | [CH2]S(=O)(=O)c1cccc2cc(S)[nH]c12 + [H] | 104.1 |
| C-H | CS(=O)(=O)c1[c]ccc2cc(S)[nH]c12 + [H] | 114.7 |
| C-H | CS(=O)(=O)c1c[c]cc2cc(S)[nH]c12 + [H] | 113.7 |
| C-H | CS(=O)(=O)c1cc[c]c2cc(S)[nH]c12 + [H] | 113.3 |
| C-H | CS(=O)(=O)c1cccc2[c]c(S)[nH]c12 + [H] | 120.7 |
| S-H | CS(=O)(=O)c1cccc2cc([S])[nH]c12 + [H] | 73.8 |
| N-H | CS(=O)(=O)c1cccc2c1[N]C(S)=C2 + [H] | 93.9 |